**Calculated conformers of COCC[C@@H](N=O)c1ccco1 (isolated molecules, atoms numbered as in the SMILES, hydrogens last, ±0.1 kcal/mol)**

conformer  shape                                                                                     relative energy (kcal/mol)
1          C1-O2-C3-C4 178°; O2-C3-C4-C5 -58°; C3-C4-C5-N6 177°; C4-C5-N6-O7 6°; C4-C5-C8-C9 128°    0.00
2          C1-O2-C3-C4 180°; O2-C3-C4-C5 60°; C3-C4-C5-N6 71°; C4-C5-N6-O7 13°; C4-C5-C8-C9 134°     0.85
3          C1-O2-C3-C4 175°; O2-C3-C4-C5 -60°; C3-C4-C5-N6 178°; C4-C5-N6-O7 8°; C4-C5-C8-C9 -65°    1.07
4          C1-O2-C3-C4 -74°; O2-C3-C4-C5 -57°; C3-C4-C5-N6 173°; C4-C5-N6-O7 5°; C4-C5-C8-C9 126°    1.55
5          C1-O2-C3-C4 179°; O2-C3-C4-C5 177°; C3-C4-C5-N6 65°; C4-C5-N6-O7 -122°; C4-C5-C8-C9 143°  1.67